Calculated conformers (isolated molecules, atoms numbered as in the SMILES, hydrogens last, ±0.1 kcal/mol)

**CC#C/C=C/C=C/C=C/C(F)(F)F**

conformer,shape,relative energy (kcal/mol)
1,C4-C5-C6-C7 -179°; C6-C7-C8-C9 180°; C8-C9-C10-F11 120°,0.00
2,C4-C5-C6-C7 179°; C6-C7-C8-C9 -27°; C8-C9-C10-F11 0°,3.07
3,C4-C5-C6-C7 -28°; C6-C7-C8-C9 -30°; C8-C9-C10-F11 -120°,6.32

**CC#C/C=C/C=C/C=C\C(F)(F)F**

conformer,shape,relative energy (kcal/mol)
1,C4-C5-C6-C7 -180°; C6-C7-C8-C9 -180°; C8-C9-C10-F11 0°,0.00
2,C4-C5-C6-C7 -23°; C6-C7-C8-C9 -179°; C8-C9-C10-F11 -113°,3.27
3,C4-C5-C6-C7 -179°; C6-C7-C8-C9 37°; C8-C9-C10-F11 -84°,3.88
4,C4-C5-C6-C7 -30°; C6-C7-C8-C9 -38°; C8-C9-C10-F11 -157°,7.21
5,C4-C5-C6-C7 -26°; C6-C7-C8-C9 40°; C8-C9-C10-F11 -84°,7.52

**CC#C/C=C/C=C\C=C/C(F)(F)F**

conformer,shape,relative energy (kcal/mol)
1,C4-C5-C6-C7 -180°; C6-C7-C8-C9 180°; C8-C9-C10-F11 0°,0.00
2,C4-C5-C6-C7 180°; C6-C7-C8-C9 -180°; C8-C9-C10-F11 0°,0.01
3,C4-C5-C6-C7 -40°; C6-C7-C8-C9 170°; C8-C9-C10-F11 -173°,2.60
4,C4-C5-C6-C7 178°; C6-C7-C8-C9 -58°; C8-C9-C10-F11 -15°,3.82

**CC#C/C=C/C=C\C=C\C(F)(F)F**

conformer,shape,relative energy (kcal/mol)
1,C4-C5-C6-C7 180°; C6-C7-C8-C9 -180°; C8-C9-C10-F11 121°,0.00
2,C4-C5-C6-C7 176°; C6-C7-C8-C9 -41°; C8-C9-C10-F11 -121°,3.12
3,C4-C5-C6-C7 -41°; C6-C7-C8-C9 173°; C8-C9-C10-F11 -122°,3.43

**CC#C/C=C/C=C/C=C/C(F)F**

conformer,shape,relative energy (kcal/mol)
1,C4-C5-C6-C7 -180°; C6-C7-C8-C9 -180°; C8-C9-C10-F11 -122°,0.00
2,C4-C5-C6-C7 179°; C6-C7-C8-C9 -26°; C8-C9-C10-F11 -120°,2.99
3,C4-C5-C6-C7 -26°; C6-C7-C8-C9 179°; C8-C9-C10-F11 -128°,3.95
4,C4-C5-C6-C7 -29°; C6-C7-C8-C9 -29°; C8-C9-C10-F11 -120°,6.25
5,C4-C5-C6-C7 -29°; C6-C7-C8-C9 -30°; C8-C9-C10-F11 -125°,6.95

**CC#C/C=C/C=C/C=C\C(F)F**

conformer,shape,relative energy (kcal/mol)
1,C4-C5-C6-C7 180°; C6-C7-C8-C9 180°; C8-C9-C10-F11 -121°,0.00
2,C4-C5-C6-C7 -180°; C6-C7-C8-C9 -180°; C8-C9-C10-F11 122°,0.00
3,C4-C5-C6-C7 -180°; C6-C7-C8-C9 -38°; C8-C9-C10-F11 -145°,1.96
4,C4-C5-C6-C7 -26°; C6-C7-C8-C9 179°; C8-C9-C10-F11 -122°,3.32